# Calculated tautomeric equilibria (gas phase, 298.15 K, ±1.5 to 4 kJ/mol)

tautomer A	tautomer B	ΔH (A to B) (kJ/mol)	ΔG (A to B) (kJ/mol)
CC(O)=CCCCC=C(C)O	CC(=O)CCCCCC(C)=O	-84.1	-87.6
C=C(O)CCCCC=C(C)O	CC(=O)CCCCCC(C)=O	-90.8	-98.3
C=C(O)CCCCCC(C)=O	CC(=O)CCCCCC(C)=O	-53.9	-53.9
CC(=O)CCCCC=C(C)O	CC(=O)CCCCCC(C)=O	-44.1	-48.4
COC=NOC(O)=CC(C)C	COC=NOC(=O)CC(C)C	-97.3	-97.3
C=Cc1c(SC(=C)O)cc(C(=O)OC(C)(C)C)c2ncsc12	C=Cc1c(SC(C)=O)cc(C(=O)OC(C)(C)C)c2ncsc12	-87.4	-90.8
CS(=O)(=O)CC=NC=C(O)O	CS(=O)(=O)CC=NCC(=O)O	-65.6	-65.8
CC(O)=C(O)CCO	CC(=O)C(O)CCO	-51.4	-50.9
CC(O)C(O)=CCO	CC(=O)C(O)CCO	-52.4	-53.2
CC(O)C(=O)CCO	CC(=O)C(O)CCO	-1.2	-1.9
C=C(O)C(O)CCO	CC(=O)C(O)CCO	-54.5	-57.7
NC(O)=CC(=O)NCC1CC1	NC(=O)CC(=O)NCC1CC1	-35.6	-39.3
N=C(O)C=C(O)NCC1CC1	NC(=O)CC(=O)NCC1CC1	-97.4	-101.3
N=C(O)CC(=O)NCC1CC1	NC(=O)CC(=O)NCC1CC1	-59.2	-59.8
N=C(O)CC(O)=NCC1CC1	NC(=O)CC(=O)NCC1CC1	-115.9	-117.4